# Electron affinities of radicals, computed (gas phase, 298.15 K, from a machine-learned potential, ±0.03 eV)

radical	anion	electron affinity (eV)
COC(=O)c1cccc2c1[N]C(N(C)C)=C2	COC(=O)c1cccc2cc(N(C)C)[n-]c12	2.386
[CH2]C(=O)Nc1cc2cccc(C(=O)OC)c2[nH]1	[CH2-]C(=O)Nc1cc2cccc(C(=O)OC)c2[nH]1	2.435
COC(=O)c1cccc2c1[N]C=C2	COC(=O)c1cccc2cc[n-]c12	2.745
COC(=O)c1cccc2c1[N]C(SC)=C2	COC(=O)c1cccc2cc(SC)[n-]c12	2.768
COC(=O)c1cccc2cc([N]C(C)=O)[nH]c12	COC(=O)c1cccc2cc([N-]C(C)=O)[nH]c12	2.792
COC(=O)c1cccc2c1[N]C(NC(C)=O)=C2	COC(=O)c1cccc2cc(NC(C)=O)[n-]c12	2.879
COC(=O)c1cccc2c1[N]C(F)=C2	COC(=O)c1cccc2cc(F)[n-]c12	2.941
COC(=O)c1cccc2c1[N]C([N+](=O)[O-])=C2	COC(=O)c1cccc2cc([N+](=O)[O-])[n-]c12	3.548